# Calculated reaction enthalpies from bond strengths (gas phase, 298.15 K, bond dissociation enthalpies in kJ/mol, ±2 kJ/mol)

O=C(O)C1CCCC1Br + BrBr → O=C(O)C1(Br)CCCC1Br + Br; broken C-H in O=C(O)C1CCCC1Br 366.7, Br-Br in BrBr 192.5; formed C-Br in O=C(O)C1(Br)CCCC1Br 232.6, H-Br in Br 364.7; ΔH 559.2 - 597.3 = -38.1 kJ/mol